Relaxed molecules, calculated positions (Å). Atoms in the order of the SMILES, hydrogens last

atom,x (Å),y (Å),z (Å)
C1,-0.698,2.580,2.242
C2,-0.417,1.581,3.079
C3,-0.428,0.116,2.735
C4,-0.837,-0.183,1.320
C5,-2.189,-0.283,0.982
C6,-2.572,-0.520,-0.330
C7,-1.607,-0.660,-1.320
C8,-0.250,-0.568,-1.006
C9,0.727,-0.740,-2.085
C10,2.054,-0.761,-1.950
C11,2.970,-0.949,-3.108
F12,3.744,-2.034,-2.941
F13,3.802,0.094,-3.247
F14,2.327,-1.099,-4.269
C15,0.118,-0.323,0.322
H16,-0.968,2.399,1.211
H17,-0.663,3.605,2.578
H18,-0.151,1.813,4.104
H19,-1.101,-0.399,3.425
H20,0.567,-0.295,2.924
H21,-2.939,-0.170,1.754
H22,-3.620,-0.597,-0.583
H23,-1.903,-0.849,-2.344
H24,0.313,-0.870,-3.077
H25,2.560,-0.650,-1.002
H26,1.163,-0.236,0.587

Bonds of each atom but hydrogen, with their lengths:
C1: C2 1.333, H16 1.081, H17 1.079
C2: C1 1.333, C3 1.505, H18 1.084
C3: C2 1.505, C4 1.503, H19 1.093, H20 1.093
C4: C3 1.503, C5 1.397, C15 1.388
C5: C4 1.397, C6 1.387, H21 1.082
C6: C5 1.387, C7 1.390, H22 1.081
C7: C6 1.390, C8 1.396, H23 1.083
C8: C7 1.396, C9 1.466, C15 1.400
C9: C8 1.466, C10 1.334, H24 1.083
C10: C9 1.334, C11 1.488, H25 1.080
C11: C10 1.488, F12 1.343, F13 1.341, F14 1.336
F12: C11 1.343
F13: C11 1.341
F14: C11 1.336
C15: C4 1.388, C8 1.400, H26 1.082

Double bonds: C1=C2, C9=C10
Aromatic bonds: C4:C5, C4:C15, C5:C6, C6:C7, C7:C8, C8:C15

SMILES: C=CCc1cccc(/C=C/C(F)(F)F)c1

---

atom,x (Å),y (Å),z (Å)
C1,-1.367,3.006,1.650
Si2,-1.134,1.887,0.172
C3,-0.063,2.720,-1.112
C4,-2.802,1.484,-0.570
C5,-0.262,0.327,0.774
C6,0.256,-0.635,-0.303
C7,-0.863,-1.180,-1.153
O8,-0.974,-1.040,-2.345
O9,-1.765,-1.877,-0.427
C10,1.047,-1.787,0.300
C11,1.770,-2.774,-0.644
C12,2.942,-2.796,0.360
C13,2.418,-1.461,0.933
H14,-1.980,2.527,2.415
H15,-1.860,3.936,1.364
H16,-0.408,3.264,2.104
H17,0.045,2.090,-1.997
H18,-0.499,3.667,-1.431
H19,0.935,2.926,-0.721
H20,-3.422,0.922,0.130
H21,-2.706,0.898,-1.486
H22,-3.333,2.403,-0.822
H23,-0.919,-0.216,1.459
H24,0.598,0.650,1.369
H25,0.907,-0.100,-0.997
H26,-2.432,-2.184,-1.054
H27,0.420,-2.331,1.010
H28,2.053,-2.277,-1.573
H29,1.273,-3.713,-0.881
H30,2.830,-3.605,1.081
H31,3.953,-2.815,-0.039
H32,2.878,-0.609,0.429
H33,2.464,-1.309,2.008

Bonds of each atom but hydrogen, with their lengths:
C1: Si2 1.868, H14 1.091, H15 1.091, H16 1.092
Si2: C1 1.868, C3 1.868, C4 1.870, C5 1.886
C3: Si2 1.868, H17 1.092, H18 1.090, H19 1.091
C4: Si2 1.870, H20 1.091, H21 1.092, H22 1.091
C5: Si2 1.886, C6 1.534, H23 1.093, H24 1.095
C6: C5 1.534, C7 1.507, C10 1.522, H25 1.092
C7: C6 1.507, O8 1.205, O9 1.351
O8: C7 1.205
O9: C7 1.351, H26 0.966
C10: C6 1.522, C11 1.545, C13 1.545, H27 1.092
C11: C10 1.545, C12 1.543, H28 1.091, H29 1.089
C12: C11 1.543, C13 1.544, H30 1.089, H31 1.087
C13: C10 1.545, C12 1.544, H32 1.092, H33 1.087

Double bond: C7=O8

SMILES: C[Si](C)(C)C[C@H](C(=O)O)C1CCC1

---

atom,x (Å),y (Å),z (Å)
C1,2.991,0.618,-2.493
C2,2.449,0.693,-1.093
O3,3.155,1.119,-0.171
C4,1.089,0.246,-0.863
C5,0.526,0.264,0.378
O6,1.202,0.702,1.449
Si7,-1.236,-0.304,0.775
C8,-2.020,-0.925,-0.798
C9,-2.154,1.165,1.459
C10,-1.107,-1.654,2.052
H11,4.000,1.019,-2.520
H12,2.997,-0.419,-2.831
H13,2.349,1.178,-3.172
H14,0.507,-0.114,-1.700
H15,2.097,0.971,1.125
H16,-1.462,-1.763,-1.215
H17,-3.038,-1.267,-0.603
H18,-2.074,-0.140,-1.553
H19,-2.240,1.958,0.716
H20,-3.161,0.882,1.770
H21,-1.632,1.570,2.326
H22,-0.583,-2.524,1.656
H23,-2.096,-1.975,2.382
H24,-0.557,-1.297,2.923

Bonds of each atom but hydrogen, with their lengths:
C1: C2 1.503, H11 1.086, H12 1.091, H13 1.089
C2: C1 1.503, O3 1.237, C4 1.450
O3: C2 1.237
C4: C2 1.450, C5 1.363, H14 1.081
C5: C4 1.363, O6 1.340, Si7 1.893
O6: C5 1.340, H15 0.989
Si7: C5 1.893, C8 1.864, C9 1.862, C10 1.863
C8: Si7 1.864, H16 1.090, H17 1.091, H18 1.090
C9: Si7 1.862, H19 1.090, H20 1.091, H21 1.090
C10: Si7 1.863, H22 1.090, H23 1.091, H24 1.090

Double bonds: C2=O3, C4=C5

SMILES: CC(=O)/C=C(\O)[Si](C)(C)C

---

atom,x (Å),y (Å),z (Å)
C1,1.578,0.729,2.225
Si2,0.894,-0.436,0.938
C3,0.521,-2.094,1.704
C4,2.033,-0.590,-0.523
C5,-0.741,0.292,0.329
N6,-0.863,0.708,-0.872
C7,-2.138,1.261,-1.295
C8,-2.431,0.889,-2.740
O9,-3.513,1.018,-3.239
O10,-1.370,0.436,-3.419
H11,1.789,1.709,1.795
H12,0.875,0.865,3.048
H13,2.506,0.339,2.644
H14,-0.179,-1.997,2.535
H15,0.087,-2.781,0.977
H16,1.433,-2.550,2.092
H17,2.203,0.382,-0.986
H18,1.609,-1.252,-1.279
H19,2.999,-0.997,-0.220
H20,-1.606,0.369,1.006
H21,-2.071,2.351,-1.268
H22,-2.979,0.954,-0.670
H23,-0.636,0.395,-2.781

Bonds of each atom but hydrogen, with their lengths:
C1: Si2 1.866, H11 1.091, H12 1.091, H13 1.090
Si2: C1 1.866, C3 1.864, C4 1.859, C5 1.891
C3: Si2 1.864, H14 1.091, H15 1.090, H16 1.091
C4: Si2 1.859, H17 1.090, H18 1.091, H19 1.091
C5: Si2 1.891, N6 1.277, H20 1.101
N6: C5 1.277, C7 1.453
C7: N6 1.453, C8 1.521, H21 1.092, H22 1.092
C8: C7 1.521, O9 1.198, O10 1.339
O9: C8 1.198
O10: C8 1.339, H23 0.973

Double bonds: C5=N6, C8=O9

SMILES: C[Si](C)(C)/C=N/CC(=O)O

---

atom,x (Å),y (Å),z (Å)
O1,-2.176,1.082,0.082
C2,-1.110,0.537,0.189
N3,-0.555,-0.284,1.137
C4,0.596,-0.669,0.318
O5,1.834,-0.526,0.927
C6,0.127,0.387,-0.712
O7,-0.127,-0.126,-1.988
H8,-0.980,-0.740,1.928
H9,0.550,-1.683,-0.072
H10,1.888,0.357,1.303
H11,0.779,1.264,-0.730
H12,-0.826,0.402,-2.384

Bonds of each atom but hydrogen, with their lengths:
O1: C2 1.202
C2: O1 1.202, N3 1.371, C6 1.538
N3: C2 1.371, C4 1.464, H8 1.007
C4: N3 1.464, O5 1.387, C6 1.548, H9 1.087
O5: C4 1.387, H10 0.961
C6: C2 1.538, C4 1.548, O7 1.399, H11 1.093
O7: C6 1.399, H12 0.961

Double bond: O1=C2

SMILES: O=C1N[C@H](O)[C@H]1O

---

atom,x (Å),y (Å),z (Å)
O1,-3.292,0.752,0.483
B2,-1.996,0.559,0.830
O3,-1.503,1.173,1.944
C4,-1.108,-0.355,-0.046
C5,-0.943,-1.201,-1.021
C6,0.305,-0.891,-0.268
C7,1.343,-0.010,-0.869
C8,2.645,0.187,-0.232
O9,2.513,-0.660,-1.376
H10,-3.746,1.334,1.098
H11,-0.579,0.972,2.093
H12,-1.370,-1.772,-1.825
H13,0.710,-1.638,0.412
H14,0.964,0.779,-1.514
H15,2.858,-0.334,0.693
H16,3.198,1.102,-0.401

Bonds of each atom but hydrogen, with their lengths:
O1: B2 1.355, H10 0.961
B2: O1 1.355, O3 1.364, C4 1.546
O3: B2 1.364, H11 0.957
C4: B2 1.546, C5 1.301, C6 1.527
C5: C4 1.301, C6 1.490, H12 1.075
C6: C4 1.527, C5 1.490, C7 1.488, H13 1.088
C7: C6 1.488, C8 1.463, O9 1.431, H14 1.087
C8: C7 1.463, O9 1.430, H15 1.083, H16 1.082
O9: C7 1.431, C8 1.430

Double bond: C4=C5

SMILES: OB(O)C1=C[C@H]1[C@H]1CO1